Bond strengths (computed, gas phase, 298.15 K, some bonds left out, from a machine-learned potential, ±0.6 kcal/mol)

**CSc1c(CCO)cccc1C(F)F**

bond	radicals formed	bond dissociation enthalpy (kcal/mol)
C-H	CSc1c(C(F)F)[c]ccc1CCO + hydrogen atom, [H]	114.0
C-H	CSc1c(CCO)c[c]cc1C(F)F + hydrogen atom, [H]	113.0
C-H	CSc1c(CCO)[c]ccc1C(F)F + hydrogen atom, [H]	112.7
C-F	CSc1c([CH]F)cccc1CCO + fluorine atom, [F]	108.0
O-H	CSc1c(CC[O])cccc1C(F)F + hydrogen atom, [H]	105.5
C-C	CSc1[c]cccc1C(F)F + [CH2]CO	104.8
C-C	CSc1[c]cccc1CCO + F[CH]F	104.5
C-H	CSc1c(CCO)cccc1[C](F)F + hydrogen atom, [H]	97.3
C-H	[CH2]Sc1c(CCO)cccc1C(F)F + hydrogen atom, [H]	95.6
C-O	[CH2]Cc1cccc(C(F)F)c1SC + hydroxyl radical, [OH]	95.5
C-H	CSc1c(C[CH]O)cccc1C(F)F + hydrogen atom, [H]	94.2
C-H	CSc1c([CH]CO)cccc1C(F)F + hydrogen atom, [H]	89.9
C-S	C[S] + OCCc1[c]c(C(F)F)ccc1	85.9
C-C	[CH2]c1cccc(C(F)F)c1SC + [CH2]O	75.4
C-S	methyl radical, [CH3] + OCCc1cccc(C(F)F)c1[S]	67.4

**CSc1c(Cl)c(C=NO)c2ncnnc2c1N**

bond	radicals formed	bond dissociation enthalpy (kcal/mol)
C-N	CSc1[c]c2nncnc2c(C=NO)c1Cl + amino radical, [NH2]	114.2
C-C	CSc1c(Cl)[c]c2ncnnc2c1N + [CH]=NO	111.7
C-H	CSc1c(Cl)c(C=NO)c2n[c]nnc2c1N + hydrogen atom, [H]	110.4
C-H	CSc1c(Cl)c([C]=NO)c2ncnnc2c1N + hydrogen atom, [H]	99.4
C-H	[CH2]Sc1c(Cl)c(C=NO)c2ncnnc2c1N + hydrogen atom, [H]	95.8
C-Cl	CSc1[c]c(C=NO)c2ncnnc2c1N + chlorine atom, [Cl]	91.5
N-H	CSc1c(Cl)c(C=NO)c2ncnnc2c1[NH] + hydrogen atom, [H]	91.3
C-S	C[S] + Nc1[c]c(Cl)c(C=NO)c2ncnnc12	89.0
O-H	CSc1c(Cl)c(C=N[O])c2ncnnc2c1N + hydrogen atom, [H]	82.9
C-S	methyl radical, [CH3] + Nc1c([S])c(Cl)c(C=NO)c2ncnnc12	62.2
N-O	CSc1c(Cl)c(C=[N])c2ncnnc2c1N + hydroxyl radical, [OH]	60.2

**CSc1c[nH]nn1**

bond	radicals formed	bond dissociation enthalpy (kcal/mol)
C-H	CSc1[c][nH]nn1 + hydrogen atom, [H]	122.1
C-H	[CH2]Sc1c[nH]nn1 + hydrogen atom, [H]	95.2
N-H	CSC1=C[N]N=N1 + hydrogen atom, [H]	94.0
C-S	C[S] + [c]1c[nH]nn1	92.7
C-S	methyl radical, [CH3] + [S]c1c[nH]nn1	67.4

**CSc1cc(C(O)(c2cccc(F)c2)C(C)C)nc(C#N)n1**

bond	radicals formed	bond dissociation enthalpy (kcal/mol)
C-F	CSc1cc(C(O)(c2c[c]ccc2)C(C)C)nc(C#N)n1 + fluorine atom, [F]	126.4
C-C	CSc1cc(C(O)(c2cccc(F)c2)C(C)C)n[c]n1 + [C]#N	124.8
C-H	CSc1cc(C(O)(c2[c]c(F)ccc2)C(C)C)nc(C#N)n1 + hydrogen atom, [H]	116.3
C-H	CSc1cc(C(O)(c2cc[c]c(F)c2)C(C)C)nc(C#N)n1 + hydrogen atom, [H]	115.6
C-H	CSc1[c]c(C(O)(c2cccc(F)c2)C(C)C)nc(C#N)n1 + hydrogen atom, [H]	114.0
C-H	CSc1cc(C(O)(c2c[c]cc(F)c2)C(C)C)nc(C#N)n1 + hydrogen atom, [H]	113.0
C-H	CSc1cc(C(O)(c2[c]ccc(F)c2)C(C)C)nc(C#N)n1 + hydrogen atom, [H]	111.5
O-H	CSc1cc(C([O])(c2cccc(F)c2)C(C)C)nc(C#N)n1 + hydrogen atom, [H]	107.2
C-H	[CH2]C(C)C(O)(c1cccc(F)c1)c1cc(SC)nc(C#N)n1 + hydrogen atom, [H]	100.8
C-H	CSc1cc(C(O)([C](C)C)c2cccc(F)c2)nc(C#N)n1 + hydrogen atom, [H]	97.6
C-H	[CH2]Sc1cc(C(O)(c2cccc(F)c2)C(C)C)nc(C#N)n1 + hydrogen atom, [H]	95.9
C-C	C[CH]C(O)(c1cccc(F)c1)c1cc(SC)nc(C#N)n1 + methyl radical, [CH3]	89.0
C-C	CSc1c[c]nc(C#N)n1 + CC(C)[C](O)c1cccc(F)c1	87.4
C-S	C[S] + CC(C)C(O)(c1cccc(F)c1)c1c[c]nc(C#N)n1	87.2
C-O	CSc1cc([C](c2cccc(F)c2)C(C)C)nc(C#N)n1 + hydroxyl radical, [OH]	84.2
C-C	CSc1cc([C](O)C(C)C)nc(C#N)n1 + Fc1c[c]ccc1	80.8
C-S	methyl radical, [CH3] + CC(C)C(O)(c1cccc(F)c1)c1cc([S])nc(C#N)n1	78.9
C-C	CSc1cc([C](O)c2cccc(F)c2)nc(C#N)n1 + isopropyl radical, C[CH]C	63.7

**CSc1cc(C)c2nnsc2c1C(F)(F)F**

bond	radicals formed	bond dissociation enthalpy (kcal/mol)
C-F	CSc1cc(C)c2nnsc2c1[C](F)F + fluorine atom, [F]	116.0
C-H	CSc1[c]c(C)c2nnsc2c1C(F)(F)F + hydrogen atom, [H]	111.4
C-C	CSc1c[c]c2nnsc2c1C(F)(F)F + methyl radical, [CH3]	107.5
C-H	[CH2]Sc1cc(C)c2nnsc2c1C(F)(F)F + hydrogen atom, [H]	93.4
C-H	[CH2]c1cc(SC)c(C(F)(F)F)c2snnc12 + hydrogen atom, [H]	89.4
C-S	C[S] + Cc1c[c]c(C(F)(F)F)c2snnc12	84.2
C-S	methyl radical, [CH3] + Cc1cc([S])c(C(F)(F)F)c2snnc12	68.9

**CSc1cc(Cl)c[nH]1**

bond	radicals formed	bond dissociation enthalpy (kcal/mol)
C-H	CSc1[c]c(Cl)c[nH]1 + hydrogen atom, [H]	121.1
C-H	CSc1cc(Cl)[c][nH]1 + hydrogen atom, [H]	120.2
C-Cl	CSc1c[c]c[nH]1 + chlorine atom, [Cl]	101.3
C-H	[CH2]Sc1cc(Cl)c[nH]1 + hydrogen atom, [H]	93.3
C-S	C[S] + Clc1c[c][nH]c1	92.3
N-H	CSC1=CC(Cl)=C[N]1 + hydrogen atom, [H]	83.8
C-S	methyl radical, [CH3] + [S]c1cc(Cl)c[nH]1	56.8

**CSc1cc(Cl)cnn1**

bond	radicals formed	bond dissociation enthalpy (kcal/mol)
C-H	CSc1[c]c(Cl)cnn1 + hydrogen atom, [H]	113.4
C-H	CSc1cc(Cl)[c]nn1 + hydrogen atom, [H]	110.3
C-H	[CH2]Sc1cc(Cl)cnn1 + hydrogen atom, [H]	95.6
C-Cl	CSc1c[c]cnn1 + chlorine atom, [Cl]	94.6
C-S	C[S] + Clc1c[c]nnc1	86.1
C-S	methyl radical, [CH3] + [S]c1cc(Cl)cnn1	76.0